**Tautomeric equilibria, computed (isolated molecules, 298.15 K, from a machine-learned potential, ±2 kJ/mol)**

| tautomer A | tautomer B | ΔH (A to B) (kJ/mol) | ΔG (A to B) (kJ/mol) |
| --- | --- | --- | --- |
| N#Cc1cccc2cc(C(N)=O)[nH]c12 | N#Cc1cccc2cc(C(=N)O)[nH]c12 | 53 | 57 |
| N#Cc1cccc2cc(C(N)=O)[nH]c12 | N#Cc1cccc2c1=NC(C(=N)O)C=2 | 193 | 196 |
| N#Cc1cccc2cc(C(N)=O)[nH]c12 | N#Cc1cccc2c1=NC(C(N)=O)C=2 | 133 | 135 |
| N#Cc1cccc2cc(C(N)=O)[nH]c12 | N#Cc1cccc2c1=NC(=C(N)O)C=2 | 100 | 104 |
| N#CCNS(=O)(=O)c1cccc(C(N)=O)c1 | N#CCNS(=O)(=O)c1cccc(C(=N)O)c1 | 57 | 55 |
| CC(=O)COC(=O)NC[N+](=O)[O-] | CC(O)=COC(=O)NC=[N+]([O-])O | 102 | 96 |
| CC(=O)COC(=O)NC[N+](=O)[O-] | CC(=O)COC(O)=NC=[N+]([O-])O | 97 | 99 |
| CC(=O)COC(=O)NC[N+](=O)[O-] | CC(=O)COC(=O)NC=[N+]([O-])O | 51 | 49 |
| CC(=O)COC(=O)NC[N+](=O)[O-] | CC(O)=COC(O)=NC[N+](=O)[O-] | 116 | 120 |
| O=C(O)CCC(O)C(=O)O | O=C(O)CCC(=O)C(O)O | 53 | 55 |
| O=C(O)CCC(O)C(=O)O | O=C(CC=C(O)O)C(O)O | 150 | 153 |
| O=C(O)CCC(O)C(=O)O | O=C(O)CCC(O)=C(O)O | 89 | 91 |
| O=C(O)CCC(O)C(=O)O | OC(O)=CCC(O)=C(O)O | 204 | 202 |
| NCNC(=O)CO[N+](=O)[O-] | NCN=C(O)CO[N+](=O)[O-] | 58 | 59 |
| NCNC(=O)CO[N+](=O)[O-] | NCNC(O)=CO[N+](=O)[O-] | 91 | 92 |
| O=C(O)C1CCNC1 | OC(O)=C1CCNC1 | 108 | 101 |
| COC(=O)CN=CCN | COC(O)=CN=CCN | 71 | 75 |
| Nc1ccc(CC(=O)CCO)cc1 | Nc1ccc(C=C(O)CCO)cc1 | 37 | 38 |
| Nc1ccc(CC(=O)CCO)cc1 | Nc1ccc(CC(O)=CCO)cc1 | 43 | 43 |